Distorted molecules, computed positions (Å), relaxed positions (Å), forces (eV/Å, ±0.009) and work on the way back, half of force times distance (eV). Atoms in the order of the SMILES, hydrogens last

CS[C@@H](CN)CC(F)(F)F:

atom	x (Å)	y (Å)	z (Å)	x0 (Å)	y0 (Å)	z0 (Å)	Fx (eV/Å)	Fy (eV/Å)	Fz (eV/Å)	work (eV)
C1	-0.576	-1.896	2.184	-0.576	-1.896	2.184	0.007	0.001	0.011	0.000
S2	0.637	-1.617	0.883	0.637	-1.617	0.883	0.531	-1.358	-0.021	0.000
C3	-0.215	-0.340	-0.090	-0.215	-0.340	-0.090	1.014	-1.926	0.115	0.000
C4	-0.158	0.774	0.855	-0.338	0.982	0.679	-5.843	5.850	-5.784	1.643
N5	0.903	1.641	1.037	0.903	1.641	1.037	2.467	-0.897	1.736	0.000
C6	0.570	-0.245	-1.397	0.570	-0.245	-1.397	0.036	0.222	0.122	0.000
C7	-0.007	0.715	-2.403	-0.007	0.715	-2.403	-0.128	0.165	0.028	0.000
F8	0.184	1.998	-2.059	0.184	1.998	-2.059	0.045	-0.040	-0.024	0.000
F9	0.564	0.550	-3.601	0.564	0.550	-3.601	0.023	-0.032	-0.007	0.000
F10	-1.325	0.546	-2.564	-1.325	0.546	-2.564	0.050	-0.029	-0.008	0.000
H11	-0.224	-2.752	2.755	-0.224	-2.752	2.755	-0.003	0.011	-0.030	0.000
H12	-1.547	-2.133	1.754	-1.547	-2.133	1.754	-0.012	-0.014	0.002	0.000
H13	-0.660	-1.041	2.849	-0.660	-1.041	2.849	-0.024	-0.004	0.006	0.000
H14	-1.217	-0.716	-0.309	-1.217	-0.716	-0.309	-0.008	0.365	0.228	0.000
H15	-0.901	0.787	1.593	-0.901	0.787	1.593	-0.316	-0.660	1.656	0.000
H16	-0.941	1.678	0.096	-0.941	1.678	0.096	1.266	-2.089	1.745	0.000
H17	1.541	0.978	1.462	1.541	0.978	1.462	1.360	0.736	0.388	0.000
H18	1.357	2.027	0.221	1.357	2.027	0.221	-0.417	-0.274	-0.214	0.000
H19	1.600	0.062	-1.213	1.600	0.062	-1.213	-0.002	-0.022	-0.015	0.000
H20	0.599	-1.223	-1.876	0.599	-1.223	-1.876	-0.047	-0.003	0.064	0.000

Sum of the work: 1.643 eV. Energy above the relaxed shape: 2.072 eV

OC[C@@H](Cc1ccccc1)Cc1ccncc1:

atom	x (Å)	y (Å)	z (Å)	x0 (Å)	y0 (Å)	z0 (Å)	Fx (eV/Å)	Fy (eV/Å)	Fz (eV/Å)	work (eV)
O1	1.949	1.124	-0.449	1.904	1.092	-0.481	-3.094	-2.711	-0.809	0.126
C2	0.616	1.074	0.193	0.699	0.919	0.262	6.711	-9.479	4.184	1.157
C3	0.120	-0.466	-0.060	0.107	-0.429	-0.105	-2.739	3.384	-0.035	0.081
C4	-0.393	-0.463	-1.518	-0.273	-0.503	-1.590	9.245	-5.950	0.726	0.648
C5	-1.298	0.335	-2.008	-1.282	0.536	-1.995	-0.441	12.104	-4.063	1.187
C6	-0.769	1.847	-2.618	-0.883	1.717	-2.621	-8.044	-4.621	2.412	0.755
C7	-1.804	2.706	-2.972	-1.814	2.693	-2.961	5.092	1.351	-1.424	-0.042
C8	-3.080	2.471	-2.643	-3.162	2.500	-2.678	-7.813	1.301	0.102	0.337
C9	-3.573	1.346	-1.961	-3.573	1.326	-2.055	1.354	0.166	-2.110	0.098
C10	-2.576	0.378	-1.807	-2.638	0.354	-1.718	-5.086	-4.517	3.388	0.363
C11	1.056	-1.575	0.286	1.062	-1.582	0.236	0.314	-1.805	-1.912	0.055
C12	1.477	-1.642	1.712	1.440	-1.617	1.687	0.183	-0.075	-1.516	0.015
C13	0.628	-2.170	2.654	0.563	-2.103	2.654	-2.355	-0.194	3.442	0.070
C14	0.938	-2.032	4.080	0.936	-2.076	3.992	1.624	-0.564	-2.443	0.118
N15	2.167	-1.563	4.499	2.107	-1.605	4.428	-0.144	-0.379	-1.920	0.080
C16	3.099	-1.207	3.515	2.946	-1.143	3.498	-10.185	-4.299	-4.538	0.680
C17	2.724	-1.187	2.029	2.662	-1.127	2.137	0.225	-0.763	7.178	0.358
H18	2.139	1.968	-0.231	2.273	1.948	-0.258	1.963	4.251	0.625	0.081
H19	-0.064	1.733	0.045	-0.015	1.710	0.021	-4.028	4.509	-1.672	-0.130
H20	0.908	0.955	1.323	0.904	0.952	1.335	-0.915	0.998	-1.632	-0.009
H21	-0.774	-0.541	0.591	-0.804	-0.541	0.494	0.177	0.005	-0.175	0.006
H22	-0.655	-1.440	-1.786	-0.673	-1.498	-1.793	-0.667	-2.139	0.066	0.068
H23	0.628	-0.430	-2.166	0.633	-0.388	-2.186	-1.930	0.331	1.257	-0.010
H24	0.173	1.757	-2.820	0.167	1.868	-2.837	5.465	0.577	-1.414	0.028
H25	-1.456	3.596	-3.586	-1.489	3.601	-3.449	-0.980	-0.897	0.915	0.077
H26	-4.047	3.192	-3.010	-3.888	3.256	-2.944	3.235	-1.519	0.884	0.238
H27	-4.627	0.995	-1.895	-4.619	1.166	-1.838	0.944	1.010	0.189	0.096
H28	-2.962	-0.612	-1.291	-2.963	-0.561	-1.239	0.483	1.606	-0.956	0.016
H29	0.634	-2.628	0.010	0.578	-2.522	-0.037	0.209	1.925	0.322	0.089
H30	1.906	-1.462	-0.411	1.960	-1.484	-0.375	0.054	-0.127	0.602	0.014
H31	-0.460	-2.534	2.425	-0.403	-2.505	2.372	2.323	0.644	0.084	0.073
H32	0.235	-2.443	4.819	0.264	-2.452	4.752	0.478	0.565	-0.224	0.012
H33	3.765	-0.686	3.902	3.895	-0.767	3.860	6.741	4.158	2.841	0.210
H34	3.325	-0.547	1.524	3.383	-0.732	1.434	1.598	1.156	-2.372	0.046

Sum of the work: 6.987 eV. Energy above the relaxed shape: 7.521 eV

CCC(=N)CC:

atom	x (Å)	y (Å)	z (Å)	x0 (Å)	y0 (Å)	z0 (Å)	Fx (eV/Å)	Fy (eV/Å)	Fz (eV/Å)	work (eV)
C1	1.297	0.185	2.083	1.282	0.200	2.072	-1.686	1.223	-0.780	0.026
C2	0.862	-0.411	0.733	0.864	-0.420	0.752	-0.225	-0.974	0.939	0.013
C3	0.209	0.528	-0.223	0.216	0.543	-0.208	0.161	1.224	0.555	0.014
N4	0.154	1.774	0.073	0.145	1.780	0.093	0.283	-0.566	0.631	0.003
C5	-0.341	-0.033	-1.472	-0.334	-0.057	-1.480	0.156	-1.574	-1.460	0.025
C6	-1.740	-0.683	-1.277	-1.709	-0.688	-1.255	1.810	0.264	1.440	0.043
H7	0.401	0.649	2.580	0.423	0.618	2.591	0.880	-0.623	-0.279	0.018
H8	1.966	1.013	1.903	1.987	1.013	1.910	0.291	0.172	-0.004	0.003
H9	1.771	-0.527	2.716	1.749	-0.546	2.713	0.216	-0.631	0.442	0.003
H10	0.181	-1.279	0.910	0.178	-1.254	0.918	0.330	0.558	-0.142	0.006
H11	1.717	-0.851	0.233	1.729	-0.855	0.240	0.289	-0.099	-0.202	0.001
H12	-0.310	2.288	-0.652	-0.306	2.298	-0.662	-0.276	0.339	-0.581	0.004
H13	-0.403	0.705	-2.270	-0.407	0.724	-2.237	-0.046	0.360	0.203	0.007
H14	0.394	-0.798	-1.897	0.357	-0.814	-1.853	-0.985	0.646	0.676	0.028
H15	-2.056	-1.103	-2.179	-2.088	-1.126	-2.177	-0.621	-0.734	-1.274	0.017
H16	-2.454	0.029	-0.918	-2.422	0.060	-0.913	-0.388	0.558	0.059	0.003
H17	-1.646	-1.446	-0.501	-1.664	-1.477	-0.505	-0.188	-0.144	-0.222	0.004

Sum of the work: 0.219 eV. Energy above the relaxed shape: 0.217 eV

C=CC/C(C)=C\Oc1ccccc1:

atom	x (Å)	y (Å)	z (Å)	x0 (Å)	y0 (Å)	z0 (Å)	Fx (eV/Å)	Fy (eV/Å)	Fz (eV/Å)	work (eV)
C1	-3.310	2.302	-2.317	-3.306	2.266	-2.255	2.594	-2.551	1.613	0.101
C2	-2.077	1.920	-1.773	-2.147	1.912	-1.703	-4.546	0.315	-0.892	0.127
C3	-1.793	0.527	-1.299	-1.796	0.512	-1.287	-1.872	0.080	0.640	0.006
C4	-1.615	0.403	0.175	-1.594	0.416	0.202	2.644	0.491	2.231	0.061
C5	-2.869	0.521	1.099	-2.813	0.486	1.068	0.847	-3.395	-2.568	0.123
C6	-0.328	0.279	0.727	-0.382	0.317	0.745	-4.323	0.758	0.141	0.132
O7	0.831	0.347	-0.010	0.760	0.373	-0.021	-7.926	5.716	-1.861	0.366
C8	1.694	-0.425	0.288	1.783	-0.467	0.337	10.233	-9.024	3.262	0.725
C9	3.029	-0.119	-0.081	3.062	-0.092	-0.064	-0.437	-0.533	0.384	-0.011
C10	4.134	-0.912	0.214	4.139	-0.913	0.234	-0.055	-1.305	0.967	0.010
C11	3.982	-2.087	0.979	3.949	-2.103	0.933	-0.987	0.288	-0.418	0.024
C12	2.674	-2.491	1.356	2.668	-2.467	1.326	1.986	2.451	-1.723	0.049
C13	1.594	-1.746	1.008	1.576	-1.656	1.027	-1.177	3.872	-1.561	0.170
H14	-3.556	3.302	-2.446	-3.510	3.291	-2.529	-0.156	1.635	-0.465	0.007
H15	-4.101	1.580	-2.492	-4.077	1.533	-2.455	0.220	-0.046	-0.065	0.003
H16	-1.454	2.729	-1.518	-1.392	2.666	-1.510	1.188	0.546	0.250	0.021
H17	-2.633	-0.178	-1.508	-2.603	-0.163	-1.586	0.573	0.605	-0.582	0.036
H18	-0.905	0.232	-1.739	-0.883	0.198	-1.793	1.672	-1.072	-1.075	0.066
H19	-2.564	0.528	2.128	-2.556	0.452	2.125	-0.184	-0.185	0.478	0.006
H20	-3.358	1.416	0.815	-3.367	1.406	0.879	-0.828	0.741	-0.085	-0.003
H21	-3.534	-0.461	0.784	-3.485	-0.346	0.851	1.289	2.566	1.188	0.219
H22	-0.258	0.250	1.837	-0.216	0.247	1.813	0.548	-0.130	-0.955	0.023
H23	3.210	0.796	-0.562	3.190	0.837	-0.599	0.047	1.107	-0.744	0.036
H24	5.147	-0.655	-0.100	5.132	-0.621	-0.077	-0.453	0.244	0.006	0.008
H25	4.821	-2.705	1.246	4.790	-2.739	1.166	0.187	0.002	-0.025	-0.002
H26	2.514	-3.354	1.863	2.507	-3.392	1.861	-0.294	-2.475	1.522	0.047
H27	0.606	-1.972	1.308	0.576	-1.953	1.309	-0.791	-0.702	0.337	0.005

Sum of the work: 2.353 eV. Energy above the relaxed shape: 2.264 eV

O=C[C@@H]1CC[C@H](CF)C1:

atom	x (Å)	y (Å)	z (Å)	x0 (Å)	y0 (Å)	z0 (Å)	Fx (eV/Å)	Fy (eV/Å)	Fz (eV/Å)	work (eV)
O1	0.541	-2.452	0.909	0.591	-2.428	0.903	-1.154	0.202	-1.379	-0.022
C2	0.522	-2.204	-0.303	0.689	-2.161	-0.270	6.564	-2.845	3.057	0.537
C3	-0.134	-1.151	-0.935	-0.099	-1.096	-0.992	-0.852	1.977	-3.469	0.138
C4	0.964	0.128	-1.309	0.882	0.024	-1.394	-3.429	-1.884	-3.589	0.391
C5	0.855	0.962	-0.123	0.924	0.893	-0.142	5.932	-0.647	-1.415	0.240
C6	-0.423	0.800	0.309	-0.545	0.964	0.285	-10.406	5.260	0.691	1.058
C7	-0.734	1.354	1.752	-0.735	1.257	1.750	1.297	-7.642	-0.899	0.371
F8	-0.280	2.506	1.980	-0.182	2.495	2.064	2.488	5.115	0.628	0.120
C9	-1.230	-0.544	-0.115	-1.141	-0.412	-0.096	4.103	2.962	0.169	0.380
H10	1.545	-2.682	-0.826	1.427	-2.690	-0.901	-2.746	0.799	0.192	0.152
H11	-0.481	-1.560	-1.900	-0.535	-1.571	-1.873	0.049	0.375	0.120	-0.002
H12	1.838	-0.278	-1.758	1.858	-0.354	-1.700	1.294	-0.236	0.584	0.039
H13	0.516	0.664	-2.205	0.466	0.587	-2.231	-0.058	-0.694	0.935	0.016
H14	1.552	0.477	0.476	1.506	0.393	0.637	1.294	-0.826	2.233	0.185
H15	1.330	1.915	-0.279	1.362	1.874	-0.307	-0.657	0.763	0.008	-0.026
H16	-1.073	1.704	-0.353	-1.040	1.749	-0.290	1.467	-2.178	1.313	0.017
H17	-0.211	0.537	2.395	-0.232	0.506	2.360	-0.542	1.339	-0.309	-0.010
H18	-1.724	1.342	2.051	-1.791	1.292	2.019	-2.364	-0.429	-0.037	0.091
H19	-2.089	-0.347	-0.665	-2.090	-0.299	-0.614	-1.444	0.445	-0.549	-0.003
H20	-1.342	-0.971	0.812	-1.315	-1.022	0.792	-0.842	-1.855	1.713	0.019

Sum of the work: 3.690 eV. Energy above the relaxed shape: 3.777 eV